**Conformers, calculated (isolated molecules, atoms numbered as in the SMILES, hydrogens last, machine-learned potential, ±0.1 kcal/mol)**

COC(CCC(C)=O)(OC)C(F)(F)F

conformer  shape                                                                                        ΔE (kcal/mol)
1          C1-O2-C3-C4 -56°; O2-C3-C4-C5 -174°; C3-C4-C5-C6 -169°; C4-C5-C6-C7 179°; O2-C3-O9-C10 54°   0.00
2          C1-O2-C3-C4 58°; O2-C3-C4-C5 46°; C3-C4-C5-C6 -142°; C4-C5-C6-C7 -163°; O2-C3-O9-C10 -54°    0.29
3          C1-O2-C3-C4 -56°; O2-C3-C4-C5 -180°; C3-C4-C5-C6 95°; C4-C5-C6-C7 -157°; O2-C3-O9-C10 52°    1.65
4          C1-O2-C3-C4 -178°; O2-C3-C4-C5 -28°; C3-C4-C5-C6 79°; C4-C5-C6-C7 -143°; O2-C3-O9-C10 65°    1.67
5          C1-O2-C3-C4 -179°; O2-C3-C4-C5 -30°; C3-C4-C5-C6 -177°; C4-C5-C6-C7 -177°; O2-C3-O9-C10 67°  1.90

COC(CCC(C)=O)(OC)[N+](=O)[O-]

conformer  shape                                                                                       ΔE (kcal/mol)
1          C1-O2-C3-C4 174°; O2-C3-C4-C5 -172°; C3-C4-C5-C6 -69°; C4-C5-C6-C7 129°; O2-C3-O9-C10 -55°  0.00
2          C1-O2-C3-C4 -168°; O2-C3-C4-C5 65°; C3-C4-C5-C6 80°; C4-C5-C6-C7 -146°; O2-C3-O9-C10 169°   0.58
3          C1-O2-C3-C4 180°; O2-C3-C4-C5 63°; C3-C4-C5-C6 171°; C4-C5-C6-C7 170°; O2-C3-O9-C10 -172°   0.89
4          C1-O2-C3-C4 170°; O2-C3-C4-C5 46°; C3-C4-C5-C6 -79°; C4-C5-C6-C7 138°; O2-C3-O9-C10 155°    1.05
5          C1-O2-C3-C4 62°; O2-C3-C4-C5 55°; C3-C4-C5-C6 -170°; C4-C5-C6-C7 -173°; O2-C3-O9-C10 -54°   1.49

COC(CCCO)(OC)c1ccc(C)cc1

conformer  shape                                                                                                                    ΔE (kcal/mol)
1          C1-O2-C3-C4 173°; O2-C3-C4-C5 69°; C3-C4-C5-C6 -81°; C4-C5-C6-O7 75°; C5-C6-O7-H26 -56°; hydrogen bond O7-H···O2 1.83 Å  0.00
2          C1-O2-C3-C4 -180°; O2-C3-C4-C5 -174°; C3-C4-C5-C6 -75°; C4-C5-C6-O7 -60°; C5-C6-O7-H26 -62°                              0.63
3          C1-O2-C3-C4 -57°; O2-C3-C4-C5 -57°; C3-C4-C5-C6 174°; C4-C5-C6-O7 63°; C5-C6-O7-H26 -66°                                 0.74
4          C1-O2-C3-C4 179°; O2-C3-C4-C5 -176°; C3-C4-C5-C6 -180°; C4-C5-C6-O7 -180°; C5-C6-O7-H26 -180°                            0.81
5          C1-O2-C3-C4 172°; O2-C3-C4-C5 62°; C3-C4-C5-C6 -180°; C4-C5-C6-O7 62°; C5-C6-O7-H26 180°                                 1.83

COC(CCCO)(OC)c1ccc([N+](=O)[O-])cc1

conformer  shape                                                                                                                    ΔE (kcal/mol)
1          C1-O2-C3-C4 59°; O2-C3-C4-C5 67°; C3-C4-C5-C6 -70°; C4-C5-C6-O7 -174°; C5-C6-O7-H28 -65°                                 0.00
2          C1-O2-C3-C4 172°; O2-C3-C4-C5 63°; C3-C4-C5-C6 -175°; C4-C5-C6-O7 -179°; C5-C6-O7-H28 -180°                              0.07
3          C1-O2-C3-C4 56°; O2-C3-C4-C5 -92°; C3-C4-C5-C6 -101°; C4-C5-C6-O7 53°; C5-C6-O7-H28 25°; hydrogen bond O7-H···O8 1.92 Å  0.13
4          C1-O2-C3-C4 171°; O2-C3-C4-C5 66°; C3-C4-C5-C6 -78°; C4-C5-C6-O7 -60°; C5-C6-O7-H28 -69°                                 0.90
5          C1-O2-C3-C4 55°; O2-C3-C4-C5 170°; C3-C4-C5-C6 71°; C4-C5-C6-O7 170°; C5-C6-O7-H28 66°                                   1.01

COC(CCCl)(OC)N(C)C

conformer  shape                                                                                       ΔE (kcal/mol)
1          C1-O2-C3-C4 56°; O2-C3-C4-C5 58°; C3-C4-C5-Cl6 -176°; O2-C3-O7-C8 -57°; O2-C3-N9-C10 167°   0.00
2          C1-O2-C3-C4 178°; O2-C3-C4-C5 -24°; C3-C4-C5-Cl6 -177°; O2-C3-O7-C8 63°; O2-C3-N9-C10 -55°  0.04
3          C1-O2-C3-C4 72°; O2-C3-C4-C5 30°; C3-C4-C5-Cl6 177°; O2-C3-O7-C8 -178°; O2-C3-N9-C10 55°    1.37
4          C1-O2-C3-C4 -58°; O2-C3-C4-C5 88°; C3-C4-C5-Cl6 178°; O2-C3-O7-C8 61°; O2-C3-N9-C10 172°    1.81
5          C1-O2-C3-C4 26°; O2-C3-C4-C5 69°; C3-C4-C5-Cl6 -169°; O2-C3-O7-C8 54°; O2-C3-N9-C10 -177°   3.21

COC(CCCl)(OC)c1ccc(C#N)cc1

conformer  shape                                                                                         ΔE (kcal/mol)
1          C1-O2-C3-C4 -179°; O2-C3-C4-C5 177°; C3-C4-C5-Cl6 -178°; O2-C3-O7-C8 -59°; O2-C3-C9-C10 47°   0.00
2          C1-O2-C3-C4 176°; O2-C3-C4-C5 167°; C3-C4-C5-Cl6 68°; O2-C3-O7-C8 61°; O2-C3-C9-C10 144°      1.09
3          C1-O2-C3-C4 -171°; O2-C3-C4-C5 -62°; C3-C4-C5-Cl6 177°; O2-C3-O7-C8 -62°; O2-C3-C9-C10 -156°  1.12
4          C1-O2-C3-C4 -178°; O2-C3-C4-C5 29°; C3-C4-C5-Cl6 176°; O2-C3-O7-C8 -63°; O2-C3-C9-C10 -141°   2.87